**Computed conformers of CSc1nnnc(F)c1N(C)C(F)F (gas phase, atoms numbered as in the SMILES, hydrogens last, ±0.1 kcal/mol)**

| conformer | shape | relative energy (kcal/mol) |
| --- | --- | --- |
| 1 | C1-S2-C3-N4 1°; C7-C9-N10-C11 37°; C9-N10-C12-F13 -157° | 0.00 |
| 2 | C1-S2-C3-N4 1°; C7-C9-N10-C11 -108°; C9-N10-C12-F13 -100° | 0.82 |
| 3 | C1-S2-C3-N4 -1°; C7-C9-N10-C11 -123°; C9-N10-C12-F13 140° | 1.30 |
| 4 | C1-S2-C3-N4 1°; C7-C9-N10-C11 -55°; C9-N10-C12-F13 -67° | 1.46 |
| 5 | C1-S2-C3-N4 1°; C7-C9-N10-C11 -96°; C9-N10-C12-F13 44° | 2.05 |